Deprotonation enthalpies (calculated, gas phase, 298.15 K, from a machine-learned potential, ±2 kJ/mol):

CC#CNC(=O)Nc1ccncc1

ion formed: atom; deprotonation enthalpy (kJ/mol)
CC#C[N-]C(=O)Nc1ccncc1: N; 1400.0
CC#CNC(=O)[N-]c1ccncc1: N; 1412.9

CC(=O)CNC(=O)NC(C)(C)C

CC(=O)[CH-]NC(=O)NC(C)(C)C: C; 1458.1
CC(=O)C[N-]C(=O)NC(C)(C)C: N; 1471.5
CC(=O)CNC(=O)[N-]C(C)(C)C: N; 1477.5
[CH2-]C(=O)CNC(=O)NC(C)(C)C: C; 1494.4

CC(=O)CNC(=O)NCC#N

CC(=O)CNC(=O)[N-]CC#N: N; 1423.8
CC(=O)[CH-]NC(=O)NCC#N: C; 1425.0
CC(=O)C[N-]C(=O)NCC#N: N; 1431.7
[CH2-]C(=O)CNC(=O)NCC#N: C; 1438.1
CC(=O)CNC(=O)N[CH-]C#N: C; 1491.6

CC(=O)CNC(=O)NCC(=O)O

CC(=O)CNC(=O)NCC(=O)[O-]: O; 1385.1
CC(=O)C[N-]C(=O)NCC(=O)O: N; 1396.5
CC(=O)[CH-]NC(=O)NCC(=O)O: C; 1407.2
CC(=O)CNC(=O)[N-]CC(=O)O: N; 1421.3
[CH2-]C(=O)CNC(=O)NCC(=O)O: C; 1449.8
CC(=O)CNC(=O)N[CH-]C(=O)O: C; 1495.9